Conformers, computed (isolated molecules, atoms numbered as in the SMILES, hydrogens last, from a machine-learned potential, ±0.1 kcal/mol):

**C1CC[C@@H]2CCNCC[C@@H]2CC1**

conformer: shape; ΔE (kcal/mol)
1: differs in other angles; 0.00
2: differs in other angles; 0.47
3: differs in other angles; 0.64
4: differs in other angles; 2.01
5: differs in other angles; 3.82

**C1CC[C@@H]2CCNCC[C@H]2SC1**

1: differs in other angles; 0.00
2: differs in other angles; 0.40
3: differs in other angles; 0.58
4: differs in other angles; 2.96

**C1CC[C@@H]2CCNCCC[C@H]2C1**

conformer: shape | ΔE (kcal/mol)
1: C5 on C4 equatorial; C10 on C11 equatorial | 0.00
2: C5 on C4 equatorial; C10 on C11 equatorial | 1.18
3: differs in other angles | 4.90
4: differs in other angles | 5.09
5: differs in other angles | 6.34

**C1CC[C@@H]2CCNCCC[C@H]2NC1**

conformer: shape; ΔE (kcal/mol)
1: differs in other angles; 0.00
2: differs in other angles; 0.40
3: differs in other angles; 1.30
4: differs in other angles; 1.87
5: differs in other angles; 2.79

**C1CC[C@@H]2CCO[C@@H]2[C@@H](CN[C@@H]2C[C@@H]3CC[C@@H]32)CC1**

conformer: shape | ΔE (kcal/mol)
1: C8-C9-C10-N11 60°; C9-C10-N11-C12 174°; C10-N11-C12-C13 167°; hydrogen bond N11-H···O7 2.23 Å | 0.00
2: C8-C9-C10-N11 52°; C9-C10-N11-C12 169°; C10-N11-C12-C13 -74° | 1.32
3: C8-C9-C10-N11 -167°; C9-C10-N11-C12 81°; C10-N11-C12-C13 166° | 1.55
4: C8-C9-C10-N11 -168°; C9-C10-N11-C12 -177°; C10-N11-C12-C13 177° | 1.60
5: C8-C9-C10-N11 62°; C9-C10-N11-C12 175°; C10-N11-C12-C13 168°; hydrogen bond N11-H···O7 2.17 Å | 1.65

**C1CC[C@@H]2CCO[C@@H]2[C@H](CN[C@H]2C[C@@H]3CC[C@@H]32)CC1**

1: C8-C9-C10-N11 64°; C9-C10-N11-C12 56°; C10-N11-C12-C13 171° | 0.00
2: C8-C9-C10-N11 62°; C9-C10-N11-C12 180°; C10-N11-C12-C13 -173° | 0.11
3: C8-C9-C10-N11 172°; C9-C10-N11-C12 -80°; C10-N11-C12-C13 -171° | 0.11
4: C8-C9-C10-N11 66°; C9-C10-N11-C12 58°; C10-N11-C12-C13 171° | 0.67
5: C8-C9-C10-N11 -73°; C9-C10-N11-C12 173°; C10-N11-C12-C13 -180° | 1.20